**Conformers of CC(=O)N[C@@]12N[C@@](C)(C(F)(F)F)C[C@H]1CCCC[C@H]2C(C)C (calculated, gas phase, atoms numbered as in the SMILES, hydrogens last, from a machine-learned potential, ±0.1 kcal/mol)**

conformer: shape | ΔE (kcal/mol)
1: C1-C2-N4-C5 -175°; C2-N4-C5-N6 35°; N6-C7-C9-F10 -179°; C18-C19-C20-C21 -85°; hydrogen bond N6-H···O3 2.05 Å | 0.00
2: C1-C2-N4-C5 -173°; C2-N4-C5-N6 40°; N6-C7-C9-F10 -58°; C18-C19-C20-C21 -86°; hydrogen bond N6-H···O3 2.08 Å | 1.82
3: C1-C2-N4-C5 178°; C2-N4-C5-N6 179°; N6-C7-C9-F10 -66°; C18-C19-C20-C21 38° | 2.04
4: C1-C2-N4-C5 -172°; C2-N4-C5-N6 33°; N6-C7-C9-F10 -59°; C18-C19-C20-C21 -128°; hydrogen bond N6-H···O3 2.09 Å | 2.50
5: C1-C2-N4-C5 -172°; C2-N4-C5-N6 32°; N6-C7-C9-F10 64°; C18-C19-C20-C21 57°; hydrogen bond N6-H···O3 2.07 Å | 4.47